## Reaction energies, calculated (gas phase, 298.15 K, from a machine-learned potential, ±0.02 eV)

reaction                                                              type                                  heat of reaction (eV)  Gibbs energy of reaction (eV)
C#CC1COO1 + hydrogen ([H][H]) = C=CC1COO1                             hydrogenation of the C#C bond to C=C  -1.917                 -1.534
C#CC1COO1 + chlorine (ClCl) = C#CC1(Cl)COO1 + hydrogen chloride (Cl)  chlorination of a saturated carbon    -1.269                 -1.242